Electron affinities of radicals, computed (isolated molecules, 298.15 K, ±3 kJ/mol)

| radical | anion | electron affinity (kJ/mol) |
| --- | --- | --- |
| CCc1cccc(C(=O)N[CH]C(N)=O)c1 | CCc1cccc(C(=O)N[CH-]C(N)=O)c1 | 161 |
| CCc1cccc(C(=O)N[CH]C(C)=O)c1 | CCc1cccc(C(=O)N[CH-]C(C)=O)c1 | 187 |
| [CH2]C(=O)CNC(=O)c1cccc(CC)c1 | [CH2-]C(=O)CNC(=O)c1cccc(CC)c1 | 235 |
| CCc1cccc(C(=O)[N]CC2CC2)c1 | CCc1cccc(C(=O)[N-]CC2CC2)c1 | 281 |
| CCc1cccc(C(=O)[N]CC(C)(C)C)c1 | CCc1cccc(C(=O)[N-]CC(C)(C)C)c1 | 284 |
| CCc1cccc(C(=O)[N]CCN)c1 | CCc1cccc(C(=O)[N-]CCN)c1 | 291 |
| CCc1cccc(C(=O)[N]CC(C)=O)c1 | CCc1cccc(C(=O)[N-]CC(C)=O)c1 | 317 |
| CCc1cccc(C(=O)NCC([NH])=O)c1 | CCc1cccc(C(=O)NCC([NH-])=O)c1 | 325 |
| CCc1cccc(C(=O)[N]CC(N)=O)c1 | CCc1cccc(C(=O)[N-]CC(N)=O)c1 | 331 |
| CCc1cccc(C(=O)[N]CC(F)(F)F)c1 | CCc1cccc(C(=O)[N-]CC(F)(F)F)c1 | 331 |